Relaxed molecules: calculated positions (pm); atoms in the order of the SMILES, hydrogens last

21
C8H10O2S
C 223.0 137.3 6.7
S 56.3 181.8 56.3
O 52.8 329.6 65.2
C -21.0 137.2 -97.7
C -168.6 110.9 -94.4
C -74.0 -3.2 -117.2
C -58.3 -105.1 -12.5
C -140.9 -154.2 83.1
C -66.4 -254.0 153.8
C 55.6 -258.1 95.3
O 62.9 -168.1 -6.6
H 226.6 30.4 -14.0
H 288.4 162.4 89.7
H 249.7 196.0 -81.1
H 20.9 188.8 -183.2
H -216.6 116.2 2.2
H -227.5 146.1 -177.5
H -65.5 -40.0 -218.6
H -242.2 -123.0 101.3
H -99.2 -314.2 236.7
H 144.2 -316.3 112.9

Bonds of each atom but hydrogen, with their lengths:
C1: S2 179.5, H12 108.9, H13 108.6, H14 108.9
S2: C1 179.5, O3 148.1, C4 178.0
O3: S2 148.1
C4: S2 178.0, C5 150.0, C6 151.3, H15 108.3
C5: C4 150.0, C6 150.0, H16 108.0, H17 107.8
C6: C4 151.3, C5 150.0, C7 146.9, H18 108.2
C7: C6 146.9, C8 135.5, O11 136.7
C8: C7 135.5, C9 143.2, H19 107.5
C9: C8 143.2, C10 135.4, H20 107.6
C10: C9 135.4, O11 136.2, H21 107.5
O11: C7 136.7, C10 136.2

Double bond: S2=O3
Aromatic bonds: C7:C8, C7:O11, C8:C9, C9:C10, C10:O11

SMILES: C[S@@](=O)[C@@H]1C[C@@H]1c1ccco1

28
C8H14O4S2
C -209.1 128.4 259.9
C -200.6 156.7 130.0
C -113.1 80.3 35.3
O -32.0 -15.5 97.1
C 92.5 36.6 142.0
C 196.6 45.3 35.0
C 180.8 3.1 -90.1
S 314.8 25.5 -204.0
C 334.7 -149.2 -241.6
O 433.2 67.2 -125.2
S -213.7 -8.1 -86.8
C -291.3 -134.5 8.3
O -125.0 -70.7 -180.7
O -312.9 84.4 -133.2
H -273.3 186.0 324.8
H -151.9 47.7 303.3
H -258.3 236.8 85.9
H -55.0 148.5 -28.0
H 126.4 -30.9 220.6
H 77.4 134.8 187.9
H 292.4 88.2 63.0
H 89.4 -39.6 -129.9
H 242.4 -186.7 -285.6
H 358.6 -201.6 -149.4
H 416.5 -157.1 -312.8
H -352.6 -190.3 -62.1
H -352.9 -88.4 84.9
H -214.1 -197.5 51.4

Bonds of each atom but hydrogen, with their lengths:
C1: C2 133.2, H15 107.9, H16 108.0
C2: C1 133.2, C3 149.9, H17 108.1
C3: C2 149.9, O4 139.9, S11 181.2, H18 109.7
O4: C3 139.9, C5 142.2
C5: O4 142.2, C6 149.5, H19 109.0, H20 109.4
C6: C5 149.5, C7 133.0, H21 108.6
C7: C6 133.0, S8 177.3, H22 108.4
S8: C7 177.3, C9 179.8, O10 148.2
C9: S8 179.8, H23 108.9, H24 108.7, H25 108.7
O10: S8 148.2
S11: C3 181.2, C12 176.2, O13 143.5, O14 143.4
C12: S11 176.2, H26 108.8, H27 108.6, H28 108.6
O13: S11 143.5
O14: S11 143.4

Double bonds: C1=C2, C6=C7, S8=O10, S11=O13, S11=O14

SMILES: C=C[C@@H](OC/C=C/[S@](C)=O)S(C)(=O)=O